# Vibrations, computed (gas phase, harmonic)

## OB(O)/C=C/B(O)O, C2H6B2O4

Harmonic vibrations (cm^-1): 29, 72, 107, 112, 225, 313, 449, 460, 475, 513, 524, 532, 595, 629, 690, 817, 838, 840, 1010, 1021, 1034, 1036, 1038, 1222, 1304, 1368, 1374, 1435, 1442, 1677, 3098, 3106, 3855, 3857, 3884, 3885
Zero-point energy: 268.3 kJ/mol
Entropy at 298.15 K (vibrations below 60 cm^-1 counted as 60): 387.7 J/(mol K)
Rotational constants (GHz): 4.953, 0.833, 0.713

## OB(O)/C=C/C(F)F, C3H5BF2O2

Harmonic vibrations (cm^-1): 36, 96, 115, 125, 283, 338, 401, 469, 513, 537, 572, 610, 662, 839, 858, 1010, 1015, 1030, 1091, 1093, 1166, 1241, 1321, 1372, 1376, 1419, 1446, 1706, 3099, 3120, 3183, 3862, 3899
Zero-point energy: 238.7 kJ/mol
Entropy at 298.15 K (vibrations below 60 cm^-1 counted as 60): 382.7 J/(mol K)
Rotational constants (GHz): 4.931, 0.780, 0.766

## OB(O)/C=C\C(F)F, C3H5BF2O2

Harmonic vibrations (cm^-1): 28, 41, 153, 204, 271, 371, 415, 461, 518, 543, 590, 669, 675, 779, 799, 1012, 1028, 1040, 1072, 1083, 1136, 1250, 1320, 1384, 1393, 1440, 1474, 1699, 3120, 3163, 3184, 3853, 3898
Zero-point energy: 239.7 kJ/mol
Entropy at 298.15 K (vibrations below 60 cm^-1 counted as 60): 378.4 J/(mol K)
Rotational constants (GHz): 4.198, 0.996, 0.941

## OB(O)/C=C/S, C2H5BO2S

Harmonic vibrations (cm^-1): 90, 130, 134, 223, 288, 392, 495, 501, 550, 640, 809, 819, 828, 973, 985, 1012, 1034, 1218, 1317, 1384, 1421, 1626, 2726, 3128, 3189, 3867, 3899
Zero-point energy: 201.4 kJ/mol
Entropy at 298.15 K (vibrations below 60 cm^-1 counted as 60): 355.3 J/(mol K)
Rotational constants (GHz): 8.982, 1.145, 1.015

## OB(O)/C=C/c1ccccc1, C8H9BO2

Harmonic vibrations (cm^-1): 20, 77, 91, 95, 210, 262, 303, 408, 470, 475, 478, 506, 562, 607, 627, 650, 701, 762, 829, 851, 863, 866, 933, 988, 1004, 1011, 1018, 1023, 1034, 1050, 1100, 1173, 1199, 1227, 1244, 1321, 1348, 1363, 1390, 1425, 1485, 1532, 1626, 1650, 1674, 3126, 3148, 3175, 3182, 3192, 3200, 3209, 3866, 3896
Zero-point energy: 415.9 kJ/mol
Entropy at 298.15 K (vibrations below 60 cm^-1 counted as 60): 418.4 J/(mol K)
Rotational constants (GHz): 3.533, 0.455, 0.403

## OB(O)/C=C\c1ccccc1, C8H9BO2

Harmonic vibrations (cm^-1): 34, 52, 100, 185, 206, 273, 358, 412, 433, 474, 509, 555, 608, 626, 656, 689, 714, 754, 759, 796, 858, 868, 945, 994, 1009, 1017, 1024, 1033, 1046, 1051, 1099, 1173, 1174, 1199, 1245, 1319, 1325, 1355, 1421, 1452, 1480, 1530, 1621, 1646, 1668, 3126, 3150, 3178, 3183, 3192, 3200, 3210, 3843, 3856
Zero-point energy: 416.8 kJ/mol
Entropy at 298.15 K (vibrations below 60 cm^-1 counted as 60): 410.8 J/(mol K)
Rotational constants (GHz): 2.505, 0.648, 0.569